Calculated positions (pm), a relaxed molecule. Atoms in the order of the SMILES, hydrogens last

C=C(C)[C@@H]1NC(=O)[C@@H]1CCO

atom x y z
C1 -13.2 -41.6 -252.1
C2 76.5 -56.6 -154.6
C3 217.7 -7.1 -165.4
C4 44.4 -125.3 -25.5
N5 -86.9 -188.6 -15.5
C6 -130.4 -115.3 90.2
O7 -233.4 -116.1 153.5
C8 1.0 -36.0 96.7
C9 -7.2 114.7 81.1
C10 -76.1 181.9 199.5
O11 -215.9 164.0 201.1
H12 13.0 8.4 -344.2
H13 -114.3 -78.1 -241.7
H14 288.1 -90.4 -161.1
H15 233.5 46.6 -258.5
H16 242.2 59.6 -82.6
H17 125.6 -193.3 1.1
H18 -128.4 -266.3 -64.2
H19 56.2 -62.0 187.1
H20 -60.7 140.8 -10.3
H21 94.1 154.8 72.9
H22 -59.8 289.5 193.6
H23 -30.6 146.9 293.0
H24 -235.5 69.4 205.7

Bonds of each atom but hydrogen, with their lengths:
C1: C2 133.3, H12 108.0, H13 108.0
C2: C1 133.3, C3 150.0, C4 149.7
C3: C2 150.0, H14 109.1, H15 108.6, H16 109.1
C4: C2 149.7, N5 146.1, C8 157.5, H17 109.2
N5: C4 146.1, C6 135.8, H18 100.7
C6: N5 135.8, O7 120.9, C8 153.6
O7: C6 120.9
C8: C4 157.5, C6 153.6, C9 151.7, H19 109.1
C9: C8 151.7, C10 152.6, H20 109.1, H21 109.3
C10: C9 152.6, O11 141.0, H22 109.0, H23 109.7
O11: C10 141.0, H24 96.7

Double bonds: C1=C2, C6=O7